# Heats of reaction, computed (gas phase, 298.15 K, machine-learned potential, ±3 kJ/mol)

reaction	type	ΔH (kJ/mol)	ΔG (kJ/mol)
CC(=O)OC(=O)C1CO1 + water, O → CC(=O)OC(=O)C(O)CO	opening of the epoxide with water	-105.1	-59.9
CC(=O)OC(=O)C1CO1 + water, O → acetic acid, CC(=O)O + carboxyoxirane, O=C(O)C1CO1	hydrolysis of the C(=O)-O bond	-41.1	-44.6
CC(C)C(=O)C1CO1 + methylamine, CN → CN=C(C(C)C)C1CO1 + water, O	imine formation with methylamine	6.6	12.6
CC(C)C(=O)C1CO1 + methane, C → CC(C)C=O + methyloxirane, CC1CO1	exchange of groups with methane	30.6	20.8